## Calculated cleavage of the disulfide with hydrogen with [H][H] by substituent (gas phase, 298.15 K, ±4 kJ/mol)

substituent: molecule; product; reaction enthalpy (kJ/mol)
H: CSSCc1ccc(Cl)cc1; CS + SCc1ccc(Cl)cc1; -10.1
methylsulfonyl: CS(=O)(=O)CSSCc1ccc(Cl)cc1; CS(=O)(=O)CS + SCc1ccc(Cl)cc1; -9.6
2-oxopropyl: CC(=O)CCSSCc1ccc(Cl)cc1; CC(=O)CCS + SCc1ccc(Cl)cc1; -6.7
propynyl: CC#CCSSCc1ccc(Cl)cc1; CC#CCS + SCc1ccc(Cl)cc1; -6.5
2-furyl: Clc1ccc(CSSCc2ccco2)cc1; SCc1ccc(Cl)cc1 + SCc1ccco1; -3.2
phenoxy: Clc1ccc(CSSCOc2ccccc2)cc1; SCOc1ccccc1 + SCc1ccc(Cl)cc1; -2.2
2-thienyl: Clc1ccc(CSSCc2cccs2)cc1; SCc1ccc(Cl)cc1 + SCc1cccs1; -1.6